## Computed acidities (isolated molecules, 298.15 K, from a machine-learned potential, ±2 kJ/mol)

### O=S(=O)(O)OCF

ion formed	atom	deprotonation enthalpy (kJ/mol)
O=S(=O)([O-])OCF	O	1285

### CS(=O)(=O)c1c[nH]c(CO)n1

ion formed	atom	deprotonation enthalpy (kJ/mol)
CS(=O)(=O)c1c[n-]c(CO)n1	N	1360
[CH2-]S(=O)(=O)c1c[nH]c(CO)n1	C	1532

### CC(=O)c1cc([N+](=O)[O-])n[nH]1

ion formed	atom	deprotonation enthalpy (kJ/mol)
CC(=O)c1cc([N+](=O)[O-])n[n-]1	N	1352
[CH2-]C(=O)c1cc([N+](=O)[O-])n[nH]1	C	1431